# Computed conformers (isolated molecules, atoms numbered as in the SMILES, hydrogens last, from a machine-learned potential, ±0.4 kJ/mol)

## CN(C)N(C(=O)O)[Si](C)(C)C

conformer: shape | relative energy (kJ/mol)
1: C1-N2-N4-C5 -109°; N2-N4-C5-O6 175°; N4-C5-O7-H18 1°; N2-N4-Si8-C9 -106° | 0.0
2: C1-N2-N4-C5 -64°; N2-N4-C5-O6 0°; N4-C5-O7-H18 -180°; N2-N4-Si8-C9 119° | 0.1
3: C1-N2-N4-C5 -121°; N2-N4-C5-O6 -175°; N4-C5-O7-H18 180°; N2-N4-Si8-C9 -13° | 16.7
4: C1-N2-N4-C5 -106°; N2-N4-C5-O6 -5°; N4-C5-O7-H18 179°; N2-N4-Si8-C9 -103° | 26.6

## CN(C)N(C(=O)O)c1ccco1

1: C1-N2-N4-C5 112°; N2-N4-C5-O6 180°; N4-C5-O7-H19 180°; N2-N4-C8-C9 179° | 0.0
2: C1-N2-N4-C5 -65°; N2-N4-C5-O6 -1°; N4-C5-O7-H19 0°; N2-N4-C8-C9 0° | 0.1
3: C1-N2-N4-C5 -62°; N2-N4-C5-O6 -3°; N4-C5-O7-H19 2°; N2-N4-C8-C9 112° | 0.7
4: C1-N2-N4-C5 -67°; N2-N4-C5-O6 -180°; N4-C5-O7-H19 -180°; N2-N4-C8-C9 0° | 8.5
5: C1-N2-N4-C5 -113°; N2-N4-C5-O6 0°; N4-C5-O7-H19 180°; N2-N4-C8-C9 180° | 11.0

## CN(C)N(CC(=O)O)C(=O)O

1: C1-N2-N4-C5 -71°; N2-N4-C5-C6 -98°; N4-C5-C6-O7 17°; C5-C6-O8-H20 -180°; N2-N4-C9-O10 173° | 0.0
2: C1-N2-N4-C5 121°; N2-N4-C5-C6 88°; N4-C5-C6-O7 1°; C5-C6-O8-H20 -180°; N2-N4-C9-O10 8° | 2.1
3: C1-N2-N4-C5 -68°; N2-N4-C5-C6 -107°; N4-C5-C6-O7 -161°; C5-C6-O8-H20 -178°; N2-N4-C9-O10 175° | 6.0
4: C1-N2-N4-C5 115°; N2-N4-C5-C6 -97°; N4-C5-C6-O7 -175°; C5-C6-O8-H20 -180°; N2-N4-C9-O10 -4° | 8.4
5: C1-N2-N4-C5 59°; N2-N4-C5-C6 -101°; N4-C5-C6-O7 16°; C5-C6-O8-H20 -179°; N2-N4-C9-O10 175° | 10.4

## CN(C)N(CCl)C(=O)O

1: C1-N2-N4-C5 -107°; N2-N4-C5-Cl6 80°; N2-N4-C7-O8 8°; N4-C7-O9-H18 -179° | 0.0
2: C1-N2-N4-C5 -70°; N2-N4-C5-Cl6 -85°; N2-N4-C7-O8 176°; N4-C7-O9-H18 2° | 0.0
3: C1-N2-N4-C5 -122°; N2-N4-C5-Cl6 -78°; N2-N4-C7-O8 172°; N4-C7-O9-H18 -179° | 3.6
4: C1-N2-N4-C5 59°; N2-N4-C5-Cl6 -89°; N2-N4-C7-O8 177°; N4-C7-O9-H18 -179° | 11.5
5: C1-N2-N4-C5 -68°; N2-N4-C5-Cl6 -89°; N2-N4-C7-O8 -4°; N4-C7-O9-H18 -180° | 16.7

## CN(C)N(F)C(=O)O

1: C1-N2-N4-F5 -78°; N2-N4-C6-O7 -30°; N4-C6-O8-H15 173° | 0.0
2: C1-N2-N4-F5 -52°; N2-N4-C6-O7 -142°; N4-C6-O8-H15 -10° | 1.0
3: C1-N2-N4-F5 57°; N2-N4-C6-O7 140°; N4-C6-O8-H15 -173° | 3.2
4: C1-N2-N4-F5 -89°; N2-N4-C6-O7 37°; N4-C6-O8-H15 -173° | 18.5

## CN(C)NC(=O)O

1: C1-N2-N4-C5 -139°; N2-N4-C5-O6 -164°; N4-C5-O7-H15 -4° | 0.0
2: C1-N2-N4-C5 -64°; N2-N4-C5-O6 1°; N4-C5-O7-H15 -180° | 0.8
3: C1-N2-N4-C5 65°; N2-N4-C5-O6 180°; N4-C5-O7-H15 -180° | 8.4
4: C1-N2-N4-C5 -118°; N2-N4-C5-O6 -180°; N4-C5-O7-H15 180° | 9.0
5: C1-N2-N4-C5 -118°; N2-N4-C5-O6 -1°; N4-C5-O7-H15 -180° | 9.5